Enthalpies of isomers (computed, isolated molecules, 298.15 K, ±0.3 kcal/mol)

**C12H16N4O3**

isomer: ΔH relative to the lowest isomer listed (kcal/mol)
C[C@]1(NC(=O)Nc2cccnc2)COC[C@@H]1/C=N\O: 0.0
C[C@]1(NC(=O)Nc2cccnc2)COC[C@H]1/C=N\O: 0.7
C[C@]1(NC(=O)Nc2cccnc2)COC[C@@H]1/C=N/O: 1.5
C[C@]1(NC(=O)Nc2cccnc2)COC[C@H]1/C=N/O: 2.2

**C13H17NO2Si**

C=C(/C=C/[Si](C)(C)C)c1ccc([N+](=O)[O-])cc1: 0.0
C=C(/C=C\[Si](C)(C)C)c1ccc([N+](=O)[O-])cc1: 3.5

**C13H24N2**

C=CC[C@H](C)[C@@H]1C[C@H]2NC[C@@](C)(N)[C@H]2C1: 0.0
C=CC[C@H](C)[C@@H]1C[C@H]2NC[C@](C)(N)[C@@H]2C1: 10.7
C=CC[C@H](C)[C@@H]1C[C@H]2NC[C@@](C)(N)[C@@H]2C1: 11.1
C=CC[C@H](C)[C@H]1C[C@H]2[C@H](C1)NC[C@]2(C)N: 11.5

**C6H8N2O2S**

CC(=O)Oc1nc(CN)cs1: 0.0
COC(=O)c1nc(CN)cs1: 1.8
CS(=O)(=O)Cc1cnccn1: 14.0
CSc1cc(NC(C)=O)on1: 22.7
CSc1cc(NC(C)=O)no1: 23.6
Cc1ccc(S(C)(=O)=O)nn1: 33.7